Enthalpies of isomers of C7H9ClO4, calculated (gas phase, 298.15 K, from a machine-learned potential, ±0.9 kJ/mol):

isomer: ΔH relative to the lowest isomer listed (kJ/mol)
- COC(=O)[C@H](O)/C=C/C(=O)CCl: 0
- COC(=O)[C@H](O)/C=C\C(=O)CCl: 11